Computed reaction energies (gas phase, 298.15 K, ±0.02 to 0.05 eV):

reaction,type,reaction enthalpy (eV),Gibbs energy of reaction (eV)
O=C(OCOC1(OCCCO)CC1)C12CNCC1CCCN2 → C=CCOC1(OCOC(=O)C23CNCC2CCCN3)CC1 + O (water),loss of water,0.521,0.033
CN(C)CC(O)O → CN(C)CC(=O)O + [H][H] (hydrogen),loss of hydrogen from the alcohol,0.163,-0.208
C=CCOS(=O)(=O)OC + Cl (hydrogen chloride) → COS(=O)(=O)OCC(C)Cl,addition of hydrogen chloride to the C=C bond,-0.783,-0.300
O=C(Cc1nc(O)ncc1NO)C1Cc2scnc2C2CCCC12 + C (methane) → CC(=O)C1Cc2scnc2C2CCCC12 + Cc1nc(O)ncc1NO,exchange of groups with methane,0.273,0.062
CSCC(=O)OCC#N + OO (hydrogen peroxide) → CS(=O)CC(=O)OCC#N + O (water),oxidation of the sulfur atom with hydrogen peroxide,-2.214,-2.137
CC(=O)COC(=O)CCO → C=CC(=O)OCC(C)=O + O (water),loss of water,0.503,-0.012